Conformers (computed, isolated molecules, atoms numbered as in the SMILES, hydrogens last, ±0.1 kcal/mol)

FC[C@H]1C[C@@H]1[C@@H]1CO1

| conformer | shape | relative energy (kcal/mol) |
| --- | --- | --- |
| 1 | F1-C2-C3-C4 80°; C4-C5-C6-C7 46° | 0.00 |
| 2 | F1-C2-C3-C4 -148°; C4-C5-C6-C7 169° | 0.55 |
| 3 | F1-C2-C3-C4 -34°; C4-C5-C6-C7 168° | 1.42 |
| 4 | F1-C2-C3-C4 -33°; C4-C5-C6-C7 -52° | 1.75 |

CS[C@H]1c2c(ccc3ncccc23)CC[C@@H]1N

| conformer | shape | relative energy (kcal/mol) |
| --- | --- | --- |
| 1 | C1-S2-C3-C4 -25°; C15-C16-N17-H32 172° | 0.00 |
| 2 | C1-S2-C3-C4 161°; C15-C16-N17-H32 175° | 0.23 |
| 3 | C1-S2-C3-C4 -24°; C15-C16-N17-H32 -60° | 0.50 |
| 4 | C1-S2-C3-C4 -47°; C15-C16-N17-H32 60° | 0.57 |
| 5 | C1-S2-C3-C4 156°; C15-C16-N17-H32 59° | 0.98 |

COC(=O)[C@H]1C(=O)NC(=O)[C@@H]1c1cccs1

| conformer | shape | relative energy (kcal/mol) |
| --- | --- | --- |
| 1 | C1-O2-C3-O4 3°; O2-C3-C5-C6 93°; C9-C11-C12-C13 111° | 0.00 |
| 2 | C1-O2-C3-O4 -2°; O2-C3-C5-C6 -61°; C9-C11-C12-C13 16° | 1.42 |
| 3 | C1-O2-C3-O4 -2°; O2-C3-C5-C6 -59°; C9-C11-C12-C13 -1° | 1.43 |
| 4 | C1-O2-C3-O4 -1°; O2-C3-C5-C6 -58°; C9-C11-C12-C13 120° | 1.61 |

CN(/C=C/c1cccs1)Cc1ccc(F)cc1

| conformer | shape | relative energy (kcal/mol) |
| --- | --- | --- |
| 1 | C1-N2-C3-C4 -6°; C3-C4-C5-C6 -173°; C1-N2-C10-C11 -59°; N2-C10-C11-C12 -63° | 0.00 |
| 2 | C1-N2-C3-C4 -6°; C3-C4-C5-C6 -172°; C1-N2-C10-C11 -60°; N2-C10-C11-C12 -49° | 0.10 |
| 3 | C1-N2-C3-C4 5°; C3-C4-C5-C6 -26°; C1-N2-C10-C11 61°; N2-C10-C11-C12 69° | 0.82 |
| 4 | C1-N2-C3-C4 -150°; C3-C4-C5-C6 174°; C1-N2-C10-C11 -148°; N2-C10-C11-C12 27° | 1.09 |
| 5 | C1-N2-C3-C4 -7°; C3-C4-C5-C6 -5°; C1-N2-C10-C11 -60°; N2-C10-C11-C12 -52° | 1.30 |